## Calculated tautomeric equilibria (isolated molecules, 298.15 K, ±0.018 eV)

tautomer A: tautomer B | ΔH (A to B) (eV) | ΔG (A to B) (eV)
O=NCc1ncccn1: ON=Cc1ncccn1 | -0.678 | -0.631
O=NC=C1N=CC=CN1: ON=Cc1ncccn1 | -0.929 | -0.914